Conformers, computed (isolated molecules, atoms numbered as in the SMILES, hydrogens last, ±0.1 kcal/mol):

**S[C@@H](C/N=C/c1ncccn1)Oc1ccc(Nc2ncno2)cc1**

conformer: shape, relative energy (kcal/mol)
1: H25-S1-C2-C3 -35°; S1-C2-C3-N4 51°; C2-C3-N4-C5 133°; N4-C5-C6-N7 175°; S1-C2-O12-C13 -83°, 0.00
2: H25-S1-C2-C3 -39°; S1-C2-C3-N4 57°; C2-C3-N4-C5 121°; N4-C5-C6-N7 -179°; S1-C2-O12-C13 71°, 0.64
3: H25-S1-C2-C3 174°; S1-C2-C3-N4 -175°; C2-C3-N4-C5 -107°; N4-C5-C6-N7 -2°; S1-C2-O12-C13 143°, 1.14
4: H25-S1-C2-C3 -40°; S1-C2-C3-N4 57°; C2-C3-N4-C5 124°; N4-C5-C6-N7 4°; S1-C2-O12-C13 70°, 1.57
5: H25-S1-C2-C3 169°; S1-C2-C3-N4 -170°; C2-C3-N4-C5 -114°; N4-C5-C6-N7 -2°; S1-C2-O12-C13 79°, 2.06

**S[C@@H](C/N=C\c1ncccn1)Oc1ccc(Nc2ncno2)cc1**

1: H25-S1-C2-C3 -41°; S1-C2-C3-N4 57°; C2-C3-N4-C5 112°; N4-C5-C6-N7 26°; S1-C2-O12-C13 170°, 0.00
2: H25-S1-C2-C3 -45°; S1-C2-C3-N4 55°; C2-C3-N4-C5 169°; N4-C5-C6-N7 -173°; S1-C2-O12-C13 71°, 0.28
3: H25-S1-C2-C3 -39°; S1-C2-C3-N4 59°; C2-C3-N4-C5 92°; N4-C5-C6-N7 34°; S1-C2-O12-C13 71°, 0.75
4: H25-S1-C2-C3 -45°; S1-C2-C3-N4 56°; C2-C3-N4-C5 168°; N4-C5-C6-N7 -170°; S1-C2-O12-C13 72°, 1.25
5: H25-S1-C2-C3 -56°; S1-C2-C3-N4 -175°; C2-C3-N4-C5 89°; N4-C5-C6-N7 160°; S1-C2-O12-C13 79°, 1.66

**S[C@@H](Nc1ccnnc1)C1CCCC1**

1: H15-S1-C2-N3 52°; S1-C2-N3-C4 -71°; C2-N3-C4-C5 -19°; S1-C2-C10-C11 55°, 0.00
2: H15-S1-C2-N3 56°; S1-C2-N3-C4 -72°; C2-N3-C4-C5 -19°; S1-C2-C10-C11 -64°, 0.62
3: H15-S1-C2-N3 162°; S1-C2-N3-C4 -71°; C2-N3-C4-C5 -10°; S1-C2-C10-C11 -61°, 1.59
4: H15-S1-C2-N3 67°; S1-C2-N3-C4 -129°; C2-N3-C4-C5 -21°; S1-C2-C10-C11 -63°, 1.77
5: H15-S1-C2-N3 63°; S1-C2-N3-C4 -124°; C2-N3-C4-C5 -19°; S1-C2-C10-C11 -179°, 1.95

**S[C@@H](O[C@@H]1CSCN1)O[C@@H]1CCCCC[C@@H]2CCNCC[C@@H]21**

1: H23-S1-C2-O3 -62°; S1-C2-O3-C4 -179°; C2-O3-C4-C5 -174°; S1-C2-O9-C10 83°; C2-O9-C10-C11 -151°, 0.00
2: H23-S1-C2-O3 50°; S1-C2-O3-C4 65°; C2-O3-C4-C5 -104°; S1-C2-O9-C10 149°; C2-O9-C10-C11 -136°; hydrogen bond N19-H···N8 2.22 Å, 0.79
3: H23-S1-C2-O3 56°; S1-C2-O3-C4 -92°; C2-O3-C4-C5 -158°; S1-C2-O9-C10 158°; C2-O9-C10-C11 -151°, 3.50
4: H23-S1-C2-O3 -175°; S1-C2-O3-C4 -125°; C2-O3-C4-C5 -171°; S1-C2-O9-C10 168°; C2-O9-C10-C11 -142°, 4.48
5: H23-S1-C2-O3 -178°; S1-C2-O3-C4 -158°; C2-O3-C4-C5 -161°; S1-C2-O9-C10 -60°; C2-O9-C10-C11 -115°, 4.81

**S[C@@H](O[C@@H]1CSCN1)O[C@@H]1CCCCC[C@H]2CCNCC[C@@H]21**

1: H23-S1-C2-O3 52°; S1-C2-O3-C4 68°; C2-O3-C4-C5 -138°; S1-C2-O9-C10 167°; C2-O9-C10-C11 -78°, 0.00
2: H23-S1-C2-O3 -93°; S1-C2-O3-C4 68°; C2-O3-C4-C5 -162°; S1-C2-O9-C10 80°; C2-O9-C10-C11 -119°; hydrogen bond N8-H···O9 2.21 Å, 0.52
3: H23-S1-C2-O3 -114°; S1-C2-O3-C4 67°; C2-O3-C4-C5 -156°; S1-C2-O9-C10 103°; C2-O9-C10-C11 -81°, 1.45
4: H23-S1-C2-O3 -60°; S1-C2-O3-C4 -75°; C2-O3-C4-C5 -69°; S1-C2-O9-C10 168°; C2-O9-C10-C11 -68°, 2.56
5: H23-S1-C2-O3 -65°; S1-C2-O3-C4 -149°; C2-O3-C4-C5 -168°; S1-C2-O9-C10 131°; C2-O9-C10-C11 -74°, 2.89

**S[C@@H](O[C@@H]1CSCN1)O[C@H]1CCCCC[C@@H]2CCNCC[C@H]21**

1: H23-S1-C2-O3 54°; S1-C2-O3-C4 64°; C2-O3-C4-C5 -151°; S1-C2-O9-C10 160°; C2-O9-C10-C11 161°, 0.00
2: H23-S1-C2-O3 -59°; S1-C2-O3-C4 -150°; C2-O3-C4-C5 63°; S1-C2-O9-C10 71°; C2-O9-C10-C11 102°; hydrogen bond N8-H···O9 2.08 Å, 3.62
3: H23-S1-C2-O3 -55°; S1-C2-O3-C4 -149°; C2-O3-C4-C5 66°; S1-C2-O9-C10 72°; C2-O9-C10-C11 93°; hydrogen bond N8-H···O9 2.09 Å, 3.64
4: H23-S1-C2-O3 -58°; S1-C2-O3-C4 -172°; C2-O3-C4-C5 -98°; S1-C2-O9-C10 109°; C2-O9-C10-C11 158°, 3.88
5: H23-S1-C2-O3 -61°; S1-C2-O3-C4 -171°; C2-O3-C4-C5 -171°; S1-C2-O9-C10 68°; C2-O9-C10-C11 67°, 3.90